**Calculated heats of reaction (gas phase, 298.15 K, ±0.6 kcal/mol)**

reaction,type,ΔH (kcal/mol),ΔG (kcal/mol)
O=C1OC(C2CC2)CC1F + hydrogen ([H][H]) = CC(C)C1CC(F)C(=O)O1,opening of the three-membered ring with hydrogen,-38.1,-30.0
O=C1OC(C2CC2)CC1F + hydrogen ([H][H]) = CCCC1CC(F)C(=O)O1,opening of the three-membered ring with hydrogen,-36.4,-28.7